Computed positions (Å) and forces (eV/Å, ±0.009), a distorted molecule. Atoms in the order of the SMILES, hydrogens last

Cc1ccc(/C=C/[C@H]2C[C@H]2CO)cc1

Energy above the relaxed shape: 0.67 eV

atom,x (Å),y (Å),z (Å),Fx (eV/Å),Fy (eV/Å),Fz (eV/Å)
C1,4.92,1.10,-1.37,1.70,2.51,2.59
C2,3.53,1.05,-0.83,-0.15,0.66,0.26
C3,2.58,0.33,-1.50,-2.06,-1.43,-0.52
C4,1.24,0.21,-1.01,1.12,0.46,-0.31
C5,0.86,0.88,0.16,0.23,-0.41,-0.36
C6,-0.49,0.78,0.72,-1.24,0.07,0.58
C7,-1.55,0.09,0.22,4.24,-0.18,-1.82
C8,-2.79,0.01,0.84,-3.53,0.81,1.17
C9,-4.08,-0.26,-0.01,0.47,0.64,-0.77
C10,-3.58,-1.26,0.93,-0.95,-1.86,1.97
C11,-2.96,-2.56,0.45,-0.62,0.89,-1.60
O12,-1.95,-3.02,1.26,1.75,0.63,1.16
C13,1.83,1.62,0.83,0.86,0.14,-0.27
C14,3.15,1.72,0.33,-0.25,0.10,0.71
H15,5.00,1.04,-2.40,-0.12,-0.36,-1.63
H16,5.54,0.34,-0.88,0.00,0.12,-0.24
H17,5.40,2.15,-1.08,-0.86,-2.12,-0.49
H18,2.82,-0.24,-2.42,-0.07,0.52,0.60
H19,0.53,-0.37,-1.57,0.05,-0.04,-0.03
H20,-0.66,1.33,1.68,0.18,-0.40,-0.83
H21,-1.36,-0.51,-0.72,-0.48,0.71,1.02
H22,-2.98,0.72,1.66,0.29,-0.38,-0.35
H23,-3.92,-0.40,-1.08,0.01,-0.06,0.55
H24,-4.96,0.32,0.22,0.02,-0.01,0.13
H25,-4.18,-1.40,1.90,0.93,0.31,-1.36
H26,-3.70,-3.36,0.39,-0.08,0.19,-0.06
H27,-2.57,-2.36,-0.58,-0.38,-0.27,0.39
H28,-1.31,-2.28,1.38,-0.70,-0.97,-0.08
H29,1.57,2.12,1.75,0.05,0.04,-0.06
H30,3.89,2.31,0.89,-0.43,-0.30,-0.36